**Reaction thermochemistry (calculated, isolated molecules, 298.15 K, machine-learned potential, ±2 kJ/mol)**

{"reaction": "C#CCCN(C)C(C)=O + [H][H] -> C=CCCN(C)C(C)=O", "heat_of_reaction_kj_per_mol": -168, "delta_g_kj_per_mol": -130}
{"reaction": "C#CCN(C)C(=O)CC + [H][H] -> C=CCN(C)C(=O)CC", "heat_of_reaction_kj_per_mol": -178, "delta_g_kj_per_mol": -140}